# Geometry (computed, gas phase, Å, at the energy minimum)

34
C13H17NO2S
H 0.593 -5.141 -0.471
C -0.135 3.769 0.874
H -0.878 5.634 0.117
O -0.880 0.440 -0.557
C -0.858 4.561 -0.006
C -0.364 -1.820 -0.585
C -1.554 3.958 -1.049
H 0.409 4.223 1.690
H -1.037 -4.472 -0.322
C -0.098 2.383 0.730
S 2.182 -2.778 -0.907
O 0.865 -0.697 2.280
C -0.075 -0.532 1.525
H -2.068 -0.119 1.324
C -0.045 -4.300 -0.738
C 0.526 -2.995 -0.207
C -0.792 1.790 -0.322
C 0.082 -0.474 -0.004
C -1.521 2.581 -1.210
H 0.627 -3.055 0.879
H 0.469 1.797 1.437
H -1.515 -0.396 2.941
N -1.360 -0.454 1.951
H -0.378 -1.717 -1.671
H 1.434 0.057 -1.534
C 1.496 -0.114 -0.457
H 3.500 -0.863 -0.613
H -2.050 2.096 -2.017
H 2.696 -1.291 0.900
H 1.811 0.818 0.010
C 2.555 -1.173 -0.170
H -2.121 4.560 -1.745
H -0.129 -4.265 -1.825
H -1.386 -2.012 -0.251
SMILES: C[C@@H]1C[C@@](Oc2ccccc2)(C(N)=O)CCS1

34
C13H17NO2S
H 3.245 2.388 0.885
C -0.162 -1.387 0.457
H 1.203 0.066 -1.520
H -0.613 2.378 -0.693
H 2.826 0.706 0.562
H -1.814 -4.598 -0.926
H 1.389 1.638 2.350
C 0.042 1.023 0.805
C 2.467 1.732 0.498
C -1.156 1.303 1.724
H -3.196 -2.623 -0.366
C -0.302 1.335 -0.648
H 0.072 2.385 -3.156
C 1.193 1.901 1.309
C -1.351 -3.703 -0.538
H -0.386 0.685 -3.319
O -1.984 2.152 1.456
H -1.930 0.712 3.504
C 0.621 -2.496 0.145
H 1.252 1.204 -3.735
C -2.125 -2.594 -0.225
C 0.026 -3.649 -0.347
H -2.169 -0.588 0.523
C 0.853 1.097 -1.610
H 0.860 2.939 1.277
C 0.425 1.360 -3.044
C -1.543 -1.433 0.279
H 1.690 -2.434 0.294
N -1.158 0.592 2.876
H -0.538 -0.189 2.986
O 0.524 -0.320 0.986
H -1.155 0.735 -0.967
S 2.254 2.186 -1.236
H 0.642 -4.504 -0.587
SMILES: C[C@@H]1C[C@](Oc2ccccc2)(C(N)=O)CCS1

26
C11H13NS
C 0.467 1.333 0.326
H 1.379 -2.252 3.168
C 1.348 -1.875 2.156
H 0.808 1.646 -0.661
H 1.259 -0.548 -1.471
C 2.087 -4.070 1.355
C 1.670 -2.233 -0.213
H -2.881 0.722 -0.486
H -1.927 2.831 -3.578
C 0.968 -0.568 1.898
H -1.331 2.510 0.261
H -1.578 -0.457 -0.449
H -1.397 1.181 1.398
C 0.931 -0.072 0.593
H 0.700 0.081 2.722
C 1.700 -2.714 1.096
H -1.423 3.288 -1.947
C -2.010 2.577 -2.524
S -1.393 0.895 -2.344
N 2.396 -5.166 1.567
H 1.943 -2.887 -1.029
H -3.056 2.632 -2.229
H 0.911 2.009 1.059
C -1.805 0.597 -0.609
C -1.057 1.463 0.398
C 1.288 -0.921 -0.456
SMILES: CSCCCc1ccc(C#N)cc1

46
C14H28O3Si
O 0.120 -1.949 -0.489
H -0.624 -0.139 -4.110
C 1.289 -1.223 -0.144
C -0.312 -0.594 -3.168
O -0.609 -1.993 -3.268
C 1.257 -0.821 1.326
H -3.690 0.491 -1.236
H -1.251 2.185 -0.332
C 1.171 1.128 3.620
C -0.751 1.902 -1.263
H 3.381 -3.827 -1.138
H 1.178 1.745 -3.037
C 2.465 -3.293 -0.935
H -1.325 1.543 4.463
H -1.296 2.152 2.810
H -0.162 -0.546 3.679
H -1.114 2.607 -2.022
H 2.067 0.513 3.558
C 2.492 -2.047 -0.469
H 1.340 2.032 3.031
H 0.769 -0.435 -3.085
C 0.036 0.045 1.634
H 1.530 -3.803 -1.115
H 1.238 -1.731 1.933
H 2.179 -0.285 1.555
C -1.210 -0.681 1.124
H -1.880 -1.871 -0.515
H 0.154 0.985 1.082
H 1.048 1.426 4.661
H 3.441 -1.556 -0.287
C 1.314 2.478 -2.236
C -1.307 1.243 3.416
H -3.301 0.952 -2.892
H -2.234 0.710 3.211
H 2.372 2.556 -2.003
C -3.099 0.217 -2.111
H -3.448 -0.754 -2.465
O 0.651 2.092 -1.054
Si -1.276 0.134 -1.714
H 1.326 -0.295 -0.736
H -1.391 -1.549 1.768
H -2.092 -0.041 1.195
C -1.072 -1.159 -0.317
H 0.950 3.448 -2.589
C -0.072 0.395 3.124
H -0.251 -2.387 -2.463
SMILES: C=C[C@@H]1C[C@H](C(C)C)C[C@@H]([Si@](C)(CO)COC)O1

35
C14H19NS
H 1.406 -2.042 -3.862
H 3.281 -2.658 -0.618
N 1.573 1.067 -0.328
H -1.710 -0.579 1.947
C -2.223 0.374 2.009
H 2.023 -3.860 -2.434
H -0.392 0.217 -0.252
H 2.093 -3.816 -0.042
H 0.455 0.731 2.039
C 1.598 -2.972 -1.957
C -3.580 0.414 2.304
H 2.886 -1.616 -3.034
C -1.503 1.550 1.796
H -5.294 1.669 2.624
H 0.959 0.167 -3.262
C -3.533 2.814 2.178
C -2.175 2.768 1.881
H 0.202 -0.708 -1.948
H 2.907 0.742 -1.948
C 2.290 -0.179 -0.058
C 0.148 1.142 -0.037
C 1.163 -0.479 -2.406
C -4.240 1.636 2.390
H -4.122 -0.507 2.471
C -0.045 1.491 1.435
C 2.056 0.280 -1.458
C 1.814 -1.779 -2.885
H -4.038 3.768 2.247
S 1.457 -1.643 0.539
H 0.442 2.443 1.643
C 2.211 -2.868 -0.567
H -1.626 3.688 1.721
H 3.264 -0.030 0.391
H 0.526 -3.153 -1.853
H -0.273 1.929 -0.664
SMILES: c1ccc(CC[N@]2[C@@H]3CCCCS[C@@H]32)cc1